Distorted molecules: computed positions (Å) and forces (kcal/mol/Å, ±0.2); atoms in the order of the SMILES, hydrogens last

## C=C/N=C\C=C/CCl

Energy above the relaxed shape: 29.3 kcal/mol

atom x y z Fx Fy Fz
C1 2.659 2.476 -0.177 2.0 0.2 0.7
C2 1.624 1.644 -0.328 -2.4 -0.2 -2.6
N3 1.563 0.475 0.435 -6.0 9.1 -5.5
C4 0.505 -0.257 0.432 49.5 -53.0 46.2
C5 -0.738 -0.195 -0.146 16.4 229.0 -92.1
C6 -1.788 -0.872 -0.299 -79.4 -101.4 9.5
C7 -1.795 -2.262 0.232 -14.3 -12.7 -1.6
Cl8 -3.024 -2.411 1.531 -0.5 -0.8 0.5
H9 2.728 3.385 -0.756 -0.2 -0.5 0.4
H10 3.440 2.247 0.534 -0.3 0.2 -0.3
H11 0.850 1.867 -1.054 -0.2 -0.2 0.6
H12 0.571 -1.159 1.031 14.5 -3.3 9.5
H13 -0.919 0.969 -0.686 13.8 -71.2 33.6
H14 -2.708 -0.559 -0.778 6.6 6.3 0.6
H15 -2.088 -2.971 -0.538 0.3 -2.0 0.7
H16 -0.848 -2.570 0.658 0.4 0.7 -0.2

## C=C(COC)CO/C=C\c1ccc(C)cc1

Energy above the relaxed shape: 3.6 kcal/mol

atom x y z Fx Fy Fz
C1 1.610 -0.628 4.060 37.5 41.3 -65.6
C2 1.343 -0.948 2.794 1.0 1.7 -1.7
C3 1.921 -0.196 1.636 -1.1 -0.3 -0.4
O4 2.527 -1.119 0.754 0.3 0.1 -0.6
C5 2.935 -0.487 -0.439 -0.3 -0.2 0.0
C6 0.414 -2.073 2.439 0.8 0.1 0.4
O7 -0.543 -1.665 1.463 -0.1 0.2 -0.2
C8 -1.421 -0.731 1.911 -0.3 -0.1 0.4
C9 -1.984 0.192 1.120 0.3 -0.3 -0.4
C10 -1.738 0.457 -0.297 -0.3 0.0 0.6
C11 -2.332 1.590 -0.870 -0.1 -0.2 0.3
C12 -2.128 1.919 -2.201 0.1 0.0 -0.6
C13 -1.322 1.125 -3.020 -0.5 -0.2 0.8
C14 -1.123 1.468 -4.468 -0.3 0.2 -0.8
C15 -0.735 -0.003 -2.454 0.7 -0.3 -0.2
C16 -0.934 -0.341 -1.120 0.0 0.0 -0.5
H17 2.310 0.159 4.303 0.6 0.7 -1.4
H18 1.177 -1.109 4.815 -39.3 -43.3 68.4
H19 2.652 0.540 1.987 0.3 0.2 0.2
H20 1.120 0.341 1.110 0.4 -0.2 0.3
H21 3.670 0.298 -0.237 0.1 0.1 0.0
H22 3.390 -1.247 -1.068 0.0 0.0 0.0
H23 2.081 -0.045 -0.960 0.2 0.0 0.2
H24 0.965 -2.883 1.969 -0.2 0.0 0.1
H25 -0.093 -2.448 3.332 -0.2 -0.2 0.2
H26 -1.667 -0.788 2.967 0.1 0.1 -0.3
H27 -2.702 0.837 1.608 -0.2 0.3 0.2
H28 -2.961 2.221 -0.255 0.1 0.1 0.0
H29 -2.600 2.802 -2.612 0.1 0.0 0.0
H30 -2.034 1.287 -5.041 0.5 0.1 0.3
H31 -0.863 2.520 -4.592 0.0 -0.2 0.0
H32 -0.328 0.867 -4.907 -0.1 0.2 0.1
H33 -0.108 -0.638 -3.070 -0.3 0.2 0.2
H34 -0.468 -1.226 -0.716 0.0 0.0 0.1

## CS(=O)(=O)[C@@](N)(O)CCN

Energy above the relaxed shape: 8.9 kcal/mol

atom x y z Fx Fy Fz
C1 -0.179 0.833 2.634 37.0 -43.7 -37.0
S2 0.693 1.487 1.177 -54.0 53.4 15.4
O3 -0.066 2.677 0.728 20.4 -42.7 7.1
O4 2.059 1.687 1.516 23.2 -4.4 5.1
C5 0.612 0.224 -0.131 -26.1 -13.3 8.9
N6 1.524 0.599 -1.124 35.9 18.4 -18.5
O7 1.036 -0.943 0.499 -11.7 -20.4 -8.1
C8 -0.830 0.147 -0.696 18.4 -25.9 22.5
C9 -0.935 -0.929 -1.775 -2.9 -19.6 34.1
N10 -0.724 -2.292 -1.158 11.6 66.4 14.5
H11 0.380 -0.091 2.924 -15.5 14.3 -8.0
H12 -0.029 1.537 3.395 -4.6 28.0 20.4
H13 -1.195 0.628 2.336 -6.5 2.1 6.3
H14 2.478 0.633 -0.716 -20.2 -1.4 -8.6
H15 1.321 1.531 -1.501 0.8 -10.3 4.2
H16 0.597 -1.710 0.021 8.6 20.2 7.2
H17 -1.073 1.090 -1.105 -7.4 24.8 -9.6
H18 -1.526 -0.043 0.153 7.9 0.0 -14.8
H19 -0.176 -0.804 -2.513 12.0 5.1 -10.6
H20 -1.902 -0.824 -2.234 -10.9 -3.8 -8.4
H21 -1.510 -2.520 -0.604 -19.2 -11.5 9.5
H22 -0.571 -2.950 -1.851 3.1 -35.6 -31.7